Enthalpies of isomers (calculated, gas phase, 298.15 K, ±0.9 kJ/mol):

C10H14O2:

isomer,ΔH relative to the lowest isomer listed (kJ/mol)
C=C/C=C/CO[C@H](C=C)[C@H]1CO1,0
C=C/C=C/CO[C@H](C=C)[C@@H]1CO1,2
C=C/C=C\CO[C@H](C=C)[C@H]1CO1,2
C=C/C=C\CO[C@H](C=C)[C@@H]1CO1,8

C13H23NOS:

isomer,ΔH relative to the lowest isomer listed (kJ/mol)
CC(=O)[C@H]1N[C@H]2SCC[C@H]2C[C@@H]1C(C)(C)C,0
CC(=O)[C@H]1N[C@H]2SCC[C@@H]2C[C@@H]1C(C)(C)C,6
CC(=O)[C@H]1N[C@@H]2SCC[C@H]2C[C@H]1C(C)(C)C,11
CC(=O)[C@H]1N[C@H]2SCC[C@@H]2C[C@H]1C(C)(C)C,25

C11H20S:

isomer,ΔH relative to the lowest isomer listed (kJ/mol)
CC[C@H]1CC[C@@H]2CCCS[C@H]2C1,0
CC[C@H]1CC[C@@H]2CCCS[C@@H]2C1,8
CC[C@H]1CC[C@H]2CCCS[C@H]2C1,10
CC[C@H]1CC[C@H]2CCCS[C@@H]2C1,27

C6H10O4S2:

isomer,ΔH relative to the lowest isomer listed (kJ/mol)
C[S@](=O)CC(=O)/C=C/S(C)(=O)=O,0
C[S@](=O)CC(=O)/C=C\S(C)(=O)=O,10